# Bond dissociation enthalpies (calculated, isolated molecules, 298.15 K, machine-learned potential, ±0.019 eV)

## C=CCC(Br)=NC

| bond | radicals formed | bond dissociation enthalpy (eV) |
| --- | --- | --- |
| C-C | [CH]=C (vinyl radical) + [CH2]C(Br)=NC | 3.974 |
| C-C | [CH2]C=C (allyl radical) + CN=[C]Br | 3.318 |
| C-Br | C=CC[C]=NC + [Br] (bromine atom) | 3.187 |
| C-N | C=CCC(=[N])Br + [CH3] (methyl radical) | 3.386 |
| C-H | [CH]=CCC(Br)=NC + [H] (hydrogen atom) | 4.834 |
| C-H | C=[C]CC(Br)=NC + [H] (hydrogen atom) | 4.727 |
| C-H | C=C[CH]C(Br)=NC + [H] (hydrogen atom) | 3.560 |
| C-H | [CH2]N=C(Br)CC=C + [H] (hydrogen atom) | 3.869 |

## C=CCC(N)[SiH3]

| bond | radicals formed | bond dissociation enthalpy (eV) |
| --- | --- | --- |
| C-C | [CH]=C (vinyl radical) + [CH2]C(N)[SiH3] | 4.275 |
| C-C | [CH2]C=C (allyl radical) + N[CH][SiH3] | 2.673 |
| C-N | C=CC[CH][SiH3] + [NH2] (amino radical) | 3.535 |
| C-Si | C=CC[CH]N + [SiH3] | 3.230 |
| C-H | [CH]=CCC(N)[SiH3] + [H] (hydrogen atom) | 4.822 |
| C-H | C=[C]CC(N)[SiH3] + [H] (hydrogen atom) | 4.678 |
| C-H | C=C[CH]C(N)[SiH3] + [H] (hydrogen atom) | 3.649 |
| C-H | C=CC[C](N)[SiH3] + [H] (hydrogen atom) | 3.680 |
| N-H | C=CCC([NH])[SiH3] + [H] (hydrogen atom) | 4.194 |
| Si-H | C=CCC(N)[SiH2] + [H] (hydrogen atom) | 4.006 |